Conformers, computed (gas phase, atoms numbered as in the SMILES, hydrogens last, ±0.1 kcal/mol)

C=C[C@H]1CCC(=O)[C@@H](NC(C)=O)C1:

| conformer | shape | ΔE (kcal/mol) |
| --- | --- | --- |
| 1 | C1-C2-C3-C4 118°; C6-C8-N9-C10 -159°; C8-N9-C10-C11 174° | 0.00 |
| 2 | C1-C2-C3-C4 -2°; C6-C8-N9-C10 -159°; C8-N9-C10-C11 174° | 0.18 |
| 3 | C1-C2-C3-C4 -2°; C6-C8-N9-C10 -162°; C8-N9-C10-C11 178° | 0.21 |
| 4 | C1-C2-C3-C4 120°; C6-C8-N9-C10 -158°; C8-N9-C10-C11 174° | 0.24 |
| 5 | C1-C2-C3-C4 -123°; C6-C8-N9-C10 -160°; C8-N9-C10-C11 174° | 0.31 |

C[C@H]([C@H]1CCCOC1)n1cccn1:

| conformer | shape | ΔE (kcal/mol) |
| --- | --- | --- |
| 1 | C1-C2-C3-C4 60°; C1-C2-N9-C10 -117°; C2 on C3 equatorial | 0.00 |
| 2 | C1-C2-C3-C4 179°; C1-C2-N9-C10 -130°; C2 on C3 equatorial | 0.59 |
| 3 | C1-C2-C3-C4 -55°; C1-C2-N9-C10 -139°; C2 on C3 equatorial | 1.63 |
| 4 | C1-C2-C3-C4 58°; C1-C2-N9-C10 -111° | 4.15 |
| 5 | C1-C2-C3-C4 55°; C1-C2-N9-C10 65° | 5.59 |

COC(=O)c1ccc2ccc(OC)nc2c1:

| conformer | shape | ΔE (kcal/mol) |
| --- | --- | --- |
| 1 | C1-O2-C3-O4 0°; O2-C3-C5-C6 -180°; C10-C11-O12-C13 -180° | 0.00 |
| 2 | C1-O2-C3-O4 0°; O2-C3-C5-C6 -2°; C10-C11-O12-C13 179° | 0.31 |
| 3 | C1-O2-C3-O4 0°; O2-C3-C5-C6 -180°; C10-C11-O12-C13 1° | 5.88 |

CCOc1n[nH]c(B(O)OC(=O)Nc2nnn[nH]2)n1:

| conformer | shape | ΔE (kcal/mol) |
| --- | --- | --- |
| 1 | C1-C2-O3-C4 -179°; C2-O3-C4-N5 1°; N6-C7-B8-O9 0°; C7-B8-O9-H26 180°; C7-B8-O10-C11 180°; hydrogen bond O9-H···O12 1.91 Å; hydrogen bond N18-H···O12 2.19 Å | 0.00 |
| 2 | C1-C2-O3-C4 -80°; C2-O3-C4-N5 -2°; N6-C7-B8-O9 -1°; C7-B8-O9-H26 -180°; C7-B8-O10-C11 180°; hydrogen bond O9-H···O12 1.92 Å; hydrogen bond N18-H···O12 2.19 Å | 0.59 |
| 3 | C1-C2-O3-C4 -79°; C2-O3-C4-N5 178°; N6-C7-B8-O9 1°; C7-B8-O9-H26 180°; C7-B8-O10-C11 180°; hydrogen bond O9-H···O12 1.92 Å; hydrogen bond N18-H···O12 2.19 Å | 0.68 |
| 4 | C1-C2-O3-C4 179°; C2-O3-C4-N5 1°; N6-C7-B8-O9 -180°; C7-B8-O9-H26 0°; C7-B8-O10-C11 -179°; hydrogen bond N13-H···O9 1.93 Å; hydrogen bond N18-H···O12 2.14 Å | 1.70 |

C=Cc1ccc(C)cn1:

| conformer | shape | ΔE (kcal/mol) |
| --- | --- | --- |
| 1 | C1-C2-C3-C4 -180° | 0.00 |
| 2 | C1-C2-C3-C4 5° | 0.54 |

18
C=Cc1ccc(C)cn1 conformer 1, 0.00 kcal/mol
C -2.657 -1.402 -1.845
C -1.324 -1.326 -1.847
C -0.540 -0.604 -0.836
C 0.852 -0.571 -0.923
C 1.579 0.118 0.037
C 0.909 0.764 1.068
C 1.628 1.550 2.124
C -0.485 0.663 1.069
N -1.199 0.010 0.158
H -3.182 -1.948 -2.615
H -3.231 -0.918 -1.069
H -0.754 -1.815 -2.627
H 1.351 -1.085 -1.733
H 2.660 0.151 -0.014
H 1.734 2.594 1.829
H 1.085 1.527 3.067
H 2.626 1.151 2.296
H -1.052 1.140 1.860

18
C=Cc1ccc(C)cn1 conformer 2, 0.54 kcal/mol
C -2.516 2.446 -0.401
C -1.937 1.695 0.540
C -0.844 0.736 0.333
C -0.191 0.569 -0.893
C 0.816 -0.371 -0.999
C 1.170 -1.135 0.113
C 2.236 -2.188 0.046
C 0.472 -0.882 1.289
N -0.505 0.019 1.413
H -3.321 3.120 -0.147
H -2.216 2.411 -1.439
H -2.278 1.751 1.565
H -0.467 1.171 -1.746
H 1.333 -0.512 -1.940
H 3.108 -1.829 -0.498
H 2.555 -2.486 1.043
H 1.870 -3.078 -0.468
H 0.716 -1.437 2.188

CC(=O)OC/C=C/CCl:

| conformer | shape | ΔE (kcal/mol) |
| --- | --- | --- |
| 1 | C1-C2-O4-C5 -179°; C2-O4-C5-C6 78°; O4-C5-C6-C7 115°; C6-C7-C8-Cl9 -118° | 0.00 |
| 2 | C1-C2-O4-C5 -177°; C2-O4-C5-C6 84°; O4-C5-C6-C7 -118°; C6-C7-C8-Cl9 116° | 0.15 |
| 3 | C1-C2-O4-C5 -180°; C2-O4-C5-C6 -180°; O4-C5-C6-C7 0°; C6-C7-C8-Cl9 -117° | 0.27 |
| 4 | C1-C2-O4-C5 -180°; C2-O4-C5-C6 -179°; O4-C5-C6-C7 -122°; C6-C7-C8-Cl9 119° | 0.31 |
| 5 | C1-C2-O4-C5 -180°; C2-O4-C5-C6 -179°; O4-C5-C6-C7 -123°; C6-C7-C8-Cl9 -119° | 0.34 |

18
CC(=O)OC/C=C/CCl conformer 1, 0.00 kcal/mol
C -0.692 -1.048 -3.153
C -0.412 -1.283 -1.700
O 0.391 -2.065 -1.259
O -1.173 -0.485 -0.927
C -0.965 -0.628 0.494
C 0.267 0.083 0.941
C 0.236 1.134 1.760
C 1.461 1.846 2.211
Cl 1.635 1.735 3.995
H -0.222 -1.828 -3.741
H -1.763 -1.023 -3.333
H -0.283 -0.080 -3.439
H -0.907 -1.689 0.729
H -1.851 -0.195 0.949
H 1.211 -0.300 0.573
H -0.709 1.506 2.137
H 2.357 1.414 1.777
H 1.419 2.907 1.985

18
CC(=O)OC/C=C/CCl conformer 2, 0.15 kcal/mol
C -0.500 -3.174 0.587
C -0.181 -1.946 -0.210
O -0.861 -1.486 -1.089
O 0.986 -1.404 0.196
C 1.352 -0.173 -0.459
C 0.686 0.992 0.193
C -0.168 1.789 -0.446
C -0.830 2.952 0.200
Cl -0.315 4.484 -0.584
H -0.757 -2.881 1.604
H -1.339 -3.691 0.134
H 0.369 -3.825 0.640
H 2.432 -0.122 -0.347
H 1.091 -0.231 -1.513
H 0.925 1.172 1.235
H -0.412 1.599 -1.485
H -1.910 2.913 0.092
H -0.568 3.031 1.250

18
CC(=O)OC/C=C/CCl conformer 3, 0.27 kcal/mol
C -0.367 0.465 -3.176
C 0.705 0.639 -2.143
O 1.819 1.044 -2.345
O 0.260 0.281 -0.922
C 1.219 0.419 0.126
C 0.609 -0.008 1.415
C -0.636 -0.452 1.575
C -1.175 -0.846 2.902
Cl -1.613 -2.589 2.916
H -0.716 -0.565 -3.174
H -1.214 1.102 -2.930
H 0.026 0.728 -4.151
H 2.098 -0.185 -0.106
H 1.553 1.457 0.175
H 1.268 0.062 2.274
H -1.299 -0.540 0.724
H -2.090 -0.314 3.146
H -0.446 -0.699 3.693

18
CC(=O)OC/C=C/CCl conformer 4, 0.31 kcal/mol
C -1.808 1.204 2.826
C -1.701 0.112 1.806
O -2.504 -0.767 1.629
O -0.570 0.235 1.083
C -0.396 -0.775 0.072
C 0.896 -0.496 -0.612
C 0.993 -0.283 -1.922
C 2.285 -0.012 -2.605
Cl 2.638 -1.283 -3.822
H -2.719 1.075 3.398
H -1.811 2.170 2.326
H -0.943 1.177 3.485
H -0.396 -1.752 0.555
H -1.233 -0.741 -0.623
H 1.785 -0.483 0.009
H 0.107 -0.301 -2.546
H 3.114 -0.004 -1.904
H 2.263 0.924 -3.155